Electron affinities of radicals (computed, gas phase, 298.15 K, ±0.5 kcal/mol):

radical: anion, electron affinity (kcal/mol)
CC(C)(C)CC(CC[O])N=O: CC(C)(C)CC(CC[O-])N=O, 55.1